Vibrations of C(#C[C@@H]1SC[C@H]2OCCCC[C@@H]2S1)c1ccccn1, C15H17NOS2 (calculated, gas phase, harmonic):

Frequencies (harmonic, cm-1): 5, 14, 33, 60, 88, 99, 128, 152, 172, 186, 258, 277, 293, 310, 321, 344, 366, 394, 407, 412, 436, 470, 519, 531, 543, 549, 635, 636, 688, 720, 750, 756, 774, 792, 795, 810, 826, 832, 905, 909, 941, 980, 984, 1001, 1012, 1012, 1024, 1032, 1045, 1070, 1095, 1114, 1124, 1143, 1158, 1164, 1168, 1204, 1214, 1229, 1250, 1263, 1271, 1280, 1296, 1302, 1309, 1319, 1327, 1368, 1374, 1386, 1390, 1401, 1417, 1447, 1462, 1489, 1493, 1501, 1503, 1516, 1611, 1632, 2294, 2998, 3006, 3015, 3035, 3037, 3065, 3071, 3074, 3082, 3084, 3087, 3099, 3130, 3175, 3194, 3209, 3216
Zero-point energy: 183.5 kcal/mol
Entropy at 298.15 K (vibrations below 60 cm^-1 counted as 60): 562.1 J/(mol K)
Rotational constants (GHz): 0.818, 0.122, 0.122